# Enthalpies of homolysis of FC(F)(F)c1ccccc1Cc1ccccc1, computed (isolated molecules, 298.15 K, ±3 kJ/mol)

| bond | radicals formed | enthalpy of homolysis (kJ/mol) |
| --- | --- | --- |
| C-H | FC(F)(F)c1ccccc1[CH]c1ccccc1 + [H] | 350 |
| C-C | [CH2]c1ccccc1C(F)(F)F + [c]1ccccc1 | 379 |
| C-C | FC(F)(F)c1[c]cccc1 + [CH2]c1ccccc1 | 381 |
| C-C | F[C](F)F + [c]1ccccc1Cc1ccccc1 | 458 |
| C-H | FC(F)(F)c1ccccc1Cc1c[c]ccc1 + [H] | 471 |
| C-H | FC(F)(F)c1ccccc1Cc1[c]cccc1 + [H] | 471 |
| C-H | FC(F)(F)c1cc[c]cc1Cc1ccccc1 + [H] | 472 |
| C-H | FC(F)(F)c1ccccc1Cc1cc[c]cc1 + [H] | 473 |
| C-H | FC(F)(F)c1ccc[c]c1Cc1ccccc1 + [H] | 473 |
| C-H | FC(F)(F)c1c[c]ccc1Cc1ccccc1 + [H] | 475 |
| C-H | FC(F)(F)c1[c]cccc1Cc1ccccc1 + [H] | 475 |
| C-F | [F] + F[C](F)c1ccccc1Cc1ccccc1 | 501 |